Calculated bond strengths (gas phase, 298.15 K, ±2 kJ/mol):

C=C(C=CP(C)C)P(C)C:

bond	radicals formed	bond dissociation enthalpy (kJ/mol)
C-C	C=[C]P(C)C + [CH]=CP(C)C	441.0
C-P	[CH]=CC(=C)P(C)C + C[P]C	356.0
C-P	C=C(C=C[P]C)P(C)C + [CH3]	285.9
C-P	C=[C]C=CP(C)C + C[P]C	305.1
C-P	C=C(C=CP(C)C)[P]C + [CH3]	303.9
C-H	[CH]=C(C=CP(C)C)P(C)C + [H]	457.4
C-H	C=C([C]=CP(C)C)P(C)C + [H]	409.3
C-H	C=C(C=[C]P(C)C)P(C)C + [H]	423.5
C-H	[CH2]P(C)C=CC(=C)P(C)C + [H]	408.8
C-H	[CH2]P(C)C(=C)C=CP(C)C + [H]	407.8

C=C(C=CP(C)C)c1ccc(N)cc1:

bond	radicals formed	bond dissociation enthalpy (kJ/mol)
C-C	C=[C]c1ccc(N)cc1 + [CH]=CP(C)C	444.0
C-P	[CH]=CC(=C)c1ccc(N)cc1 + C[P]C	359.8
C-P	C=C(C=C[P]C)c1ccc(N)cc1 + [CH3]	284.8
C-C	C=[C]C=CP(C)C + Nc1cc[c]cc1	441.9
C-N	C=C(C=CP(C)C)c1cc[c]cc1 + [NH2]	436.5
C-H	[CH]=C(C=CP(C)C)c1ccc(N)cc1 + [H]	470.7
C-H	C=C([C]=CP(C)C)c1ccc(N)cc1 + [H]	415.0
C-H	C=C(C=[C]P(C)C)c1ccc(N)cc1 + [H]	426.7
C-H	[CH2]P(C)C=CC(=C)c1ccc(N)cc1 + [H]	408.7
C-H	C=C(C=CP(C)C)c1[c]cc(N)cc1 + [H]	472.4
C-H	C=C(C=CP(C)C)c1c[c]c(N)cc1 + [H]	473.3
N-H	C=C(C=CP(C)C)c1ccc([NH])cc1 + [H]	377.7

C=C(C=CS(C)=O)c1ccc(C)cc1:

bond	radicals formed	bond dissociation enthalpy (kJ/mol)
C-C	C=[C]c1ccc(C)cc1 + [CH]=CS(C)=O	450.5
C-S	[CH]=CC(=C)c1ccc(C)cc1 + C[S]=O	278.0
C-S	C=C(C=C[S]=O)c1ccc(C)cc1 + [CH3]	207.5
C-C	C=[C]C=CS(C)=O + Cc1cc[c]cc1	449.3
C-C	C=C(C=CS(C)=O)c1cc[c]cc1 + [CH3]	433.1
C-H	[CH]=C(C=CS(C)=O)c1ccc(C)cc1 + [H]	472.4
C-H	C=C([C]=CS(C)=O)c1ccc(C)cc1 + [H]	425.4
C-H	C=C(C=[C]S(C)=O)c1ccc(C)cc1 + [H]	460.2
C-H	[CH2]S(=O)C=CC(=C)c1ccc(C)cc1 + [H]	427.5
C-H	C=C(C=CS(C)=O)c1[c]cc(C)cc1 + [H]	469.5
C-H	C=C(C=CS(C)=O)c1c[c]c(C)cc1 + [H]	470.4
C-H	[CH2]c1ccc(C(=C)C=CS(C)=O)cc1 + [H]	373.2

C=C(C=CS)CC#N:

bond	radicals formed	bond dissociation enthalpy (kJ/mol)
C-C	C=[C]CC#N + [CH]=CS	483.6
C-S	[CH]=CC(=C)CC#N + [SH]	360.9
C-C	C=[C]C=CS + [CH2]C#N	337.5
C-C	[CH2]C(=C)C=CS + [C]#N	455.3
C-H	[CH]=C(C=CS)CC#N + [H]	474.1
C-H	C=C([C]=CS)CC#N + [H]	436.1
C-H	C=C(C=[C]S)CC#N + [H]	442.4
S-H	C=C(C=C[S])CC#N + [H]	327.7
C-H	C=C([CH]C#N)C=CS + [H]	353.3

C=C(C=CS)CCl:

bond	radicals formed	bond dissociation enthalpy (kJ/mol)
C-C	C=[C]CCl + [CH]=CS	474.3
C-S	[CH]=CC(=C)CCl + [SH]	365.4
C-C	C=[C]C=CS + [CH2]Cl	358.3
C-Cl	[CH2]C(=C)C=CS + [Cl]	302.4
C-H	[CH]=C(C=CS)CCl + [H]	472.9
C-H	C=C([C]=CS)CCl + [H]	432.6
C-H	C=C(C=[C]S)CCl + [H]	438.4
S-H	C=C(C=C[S])CCl + [H]	326.8
C-H	C=C([CH]Cl)C=CS + [H]	365.3

C=C(C=CSC)CF:

bond	radicals formed	bond dissociation enthalpy (kJ/mol)
C-C	C=[C]CF + [CH]=CSC	482.7
C-S	[CH]=CC(=C)CF + C[S]	354.9
C-S	C=C(C=C[S])CF + [CH3]	270.0
C-C	C=[C]C=CSC + [CH2]F	374.3
C-F	[CH2]C(=C)C=CSC + [F]	418.7
C-H	[CH]=C(C=CSC)CF + [H]	473.1
C-H	C=C([C]=CSC)CF + [H]	435.1
C-H	C=C(C=[C]SC)CF + [H]	432.8
C-H	[CH2]SC=CC(=C)CF + [H]	392.6
C-H	C=C([CH]F)C=CSC + [H]	367.6